Geometry, calculated (gas phase, Å, at the energy minimum)

50
C17H26F3NO3
C -0.378 0.177 -0.391
H -2.505 1.839 -0.263
C 1.106 -0.188 -0.180
H 1.049 -2.961 1.916
H 1.460 0.435 0.649
H -1.273 -2.150 1.232
H 2.352 -1.893 0.229
C 2.028 1.756 -1.504
O -2.565 0.343 -2.273
H -3.109 1.333 1.327
H -3.078 -1.489 -1.512
H -4.443 1.162 -1.919
C 3.437 -0.258 -1.237
H 2.462 2.188 -0.601
H 4.030 0.183 -2.042
H 0.481 0.058 -2.972
H 4.936 0.651 2.054
C -3.887 0.630 -2.692
F -1.617 0.369 4.828
N -1.162 -0.939 -0.939
C -1.076 -0.230 2.116
H -0.417 1.024 -1.083
C 4.513 0.394 1.115
C -0.646 -1.681 1.989
F -1.553 2.082 3.539
C 4.042 0.098 0.045
H 3.493 -1.339 -1.371
C -1.084 0.681 0.871
H 1.390 -1.439 -2.673
C 1.460 -0.350 -2.716
C 0.830 -1.917 1.686
O -0.191 0.367 3.118
F 0.121 1.643 4.828
H -0.592 1.611 1.161
C -0.797 1.093 4.051
C 1.979 0.230 -1.400
H 1.434 -1.319 2.372
H 2.647 2.055 -2.352
C -2.511 1.028 0.470
H -2.083 -0.229 2.535
H 0.785 -2.321 -0.428
H -3.810 1.249 -3.580
H 1.042 2.192 -1.652
C -2.523 -0.595 -1.219
O -3.169 -0.112 -0.078
H -0.741 -1.283 -1.791
H 2.140 -0.096 -3.531
C 1.293 -1.643 0.259
H -0.876 -2.146 2.949
H -4.423 -0.291 -2.938

Structure: C#CCC(C)(C)[C@@H]1CCC[C@@H](OC(F)(F)F)[C@@H]2CO[C@@H](OC)N[C@@H]21

50
C17H26F3NO3
F 1.784 -4.334 -0.407
C 0.677 2.341 0.189
C 0.784 0.839 -0.213
H -4.665 -1.105 0.970
C -2.237 -1.591 -0.732
H -0.102 4.202 -0.582
H 0.840 -1.631 -3.147
H -4.959 0.483 1.719
H -2.991 -0.826 -0.944
C 1.454 0.678 -1.587
H 2.191 1.470 -1.705
F -0.185 -4.401 0.432
H 1.449 0.372 0.520
H 1.970 3.971 0.729
H -0.055 -0.966 1.542
C 2.951 2.216 1.289
C 0.950 -3.698 0.429
O -3.010 0.077 1.409
H 4.277 1.055 2.715
H 0.728 0.830 -2.392
C 3.654 1.594 2.045
C -0.574 0.118 -0.101
H -2.061 -1.387 2.501
H 2.600 3.031 -0.598
C -4.312 -0.388 1.712
N -0.778 -0.308 1.288
C -0.067 2.544 1.510
H -0.947 -0.620 -2.090
C -0.854 -1.040 -1.085
H -1.044 2.800 -1.066
H -2.468 -2.477 -1.323
H -1.363 0.846 -0.309
H -0.308 -3.059 -1.527
F 1.472 -3.750 1.646
H -0.069 3.609 1.753
H 0.508 3.133 -1.844
C 1.313 -1.827 -2.180
O -2.328 -1.996 0.624
H -1.098 2.202 1.457
H -4.335 -0.863 2.697
C -2.042 -0.926 1.511
C 0.197 -2.147 -1.201
H 2.934 -0.520 -2.578
H 0.415 2.003 2.323
C 2.190 -0.647 -1.790
C -0.028 3.159 -0.895
H 2.743 -0.887 -0.880
O 0.773 -2.415 0.110
C 2.091 2.950 0.363
H 1.933 -2.715 -2.305

Structure: C#CCC(C)(C)[C@@H]1CCC[C@@H](OC(F)(F)F)[C@H]2CO[C@H](OC)N[C@H]21

21
C6H13FS
S 0.867 -0.460 3.426
H -2.105 -0.282 -0.016
H 1.657 0.023 0.686
H 0.570 2.067 -1.266
C 0.150 -1.352 -1.118
H 0.718 0.864 3.540
H 1.200 -1.646 -1.072
H -1.068 -0.363 1.996
H 0.284 0.932 -2.590
H 0.050 -1.668 1.593
C -0.045 0.083 -0.631
C -0.019 -0.613 1.854
H 1.751 0.802 -1.617
C 0.587 0.231 0.755
C 0.685 1.032 -1.581
H -1.930 0.417 -1.621
H -1.689 1.428 -0.194
C -1.531 0.433 -0.606
H -0.173 -1.433 -2.156
F 0.473 1.568 1.154
H -0.433 -2.065 -0.535

Structure: CC(C)(C)[C@@H](F)CS